# Calculated deprotonation enthalpies (isolated molecules, 298.15 K, machine-learned potential, ±0.02 eV)

## O=C(OC[N+](=O)[O-])C(O)CO

ion formed: atom; deprotonation enthalpy (eV)
O=C(O[CH-][N+](=O)[O-])C(O)CO: C; 14.724
O=C(OC[N+](=O)[O-])C([O-])CO: O; 15.164
O=C(OC[N+](=O)[O-])[C-](O)CO: C; 15.170
O=C(OC[N+](=O)[O-])C(O)C[O-]: O; 15.238

## O=C(OC[N+](=O)[O-])C(O)Cc1ccccc1

O=C(O[CH-][N+](=O)[O-])C(O)Cc1ccccc1: C; 14.941
O=C(OC[N+](=O)[O-])[C-](O)Cc1ccccc1: C; 15.231
O=C(OC[N+](=O)[O-])C([O-])Cc1ccccc1: O; 15.384

## O=C(OC[N+](=O)[O-])C(O)Cl

O=C(O[CH-][N+](=O)[O-])C(O)Cl: C; 14.551
O=C(OC[N+](=O)[O-])[C-](O)Cl: C; 15.229

## O=C(OC[N+](=O)[O-])C(O)F

O=C(O[CH-][N+](=O)[O-])C(O)F: C; 14.700
O=C(OC[N+](=O)[O-])[C-](O)F: C; 15.593

## O=C(OC[N+](=O)[O-])C(O)S

O=C(OC[N+](=O)[O-])C(O)[S-]: S; 14.274
O=C(O[CH-][N+](=O)[O-])C(O)S: C; 14.815
O=C(OC[N+](=O)[O-])[C-](O)S: C; 14.991

## O=C(OC[N+](=O)[O-])C(O)[N+](=O)[O-]

O=C(OC[N+](=O)[O-])[C-](O)[N+](=O)[O-]: C; 14.123
O=C(O[CH-][N+](=O)[O-])C(O)[N+](=O)[O-]: C; 14.357

## O=C(OC[N+](=O)[O-])C(O)c1ccccc1

O=C(OC[N+](=O)[O-])[C-](O)c1ccccc1: C; 14.776
O=C(O[CH-][N+](=O)[O-])C(O)c1ccccc1: C; 14.997
O=C(OC[N+](=O)[O-])C([O-])c1ccccc1: O; 15.399

## O=C(OCc1ccccc1)C(O)C1CC1

O=C(OCc1ccccc1)C([O-])C1CC1: O; 15.659
O=C(OCc1ccccc1)[C-](O)C1CC1: C; 15.845

## O=C(OCc1ccccc1)C(O)Cl

O=C(OCc1ccccc1)[C-](O)Cl: C; 15.861

## O=C(OCc1ccccc1)C(O)O

O=C(OCc1ccccc1)C([O-])O: O; 15.234
O=C(OCc1ccccc1)[C-](O)O: C; 16.091

## O=C(OCc1ccccc1)C(O)[N+](=O)[O-]

O=C(OCc1ccccc1)[C-](O)[N+](=O)[O-]: C; 14.605

## O=CC(O)C(=O)OCBr

O=C[C-](O)C(=O)OCBr: C; 14.196
O=CC([O-])C(=O)OCBr: O; 15.235